# Bonds broken and formed, computed (isolated molecules, 298.15 K, bond dissociation enthalpies in kcal/mol, from a machine-learned potential, ±0.5 kcal/mol)

CC(Cl)O[N+](=O)[O-] + S (hydrogen sulfide) -> O=[N+]([O-])OC(Cl)CS + [H][H] (hydrogen): ΔH 14.6 kcal/mol
  broken: C-H in CC(Cl)O[N+](=O)[O-] 103.3, S-H in S (hydrogen sulfide) 90.9
  formed: C-S in O=[N+]([O-])OC(Cl)CS 75.5, H-H in [H][H] (hydrogen) 104.1

CSc1ccc2cc(C3CC3)oc2c1 + S (hydrogen sulfide) -> SC1CC1 (mercaptocyclopropane) + CSc1ccc2ccoc2c1: ΔH 9.7 kcal/mol
  broken: C-C in CSc1ccc2cc(C3CC3)oc2c1 122.0, S-H in S (hydrogen sulfide) 90.9
  formed: C-S in SC1CC1 (mercaptocyclopropane) 83.5, C-H in CSc1ccc2ccoc2c1 119.7

CC(=O)CNC(=O)C(N)C#N + Cl (hydrogen chloride) -> CC(=O)Cl (acetyl chloride) + CNC(=O)C(N)C#N: ΔH 3.0 kcal/mol
  broken: C-C in CC(=O)CNC(=O)C(N)C#N 78.1, Cl-H in Cl (hydrogen chloride) 103.0
  formed: C-Cl in CC(=O)Cl (acetyl chloride) 84.2, C-H in CNC(=O)C(N)C#N 93.9

O=CCC(=O)c1cccs1 + BrBr (bromine) -> O=CCC(=O)Br + Brc1cccs1 (2-bromothiophene): ΔH -0.7 kcal/mol
  broken: C-C in O=CCC(=O)c1cccs1 105.2, Br-Br in BrBr (bromine) 46.0
  formed: C-Br in O=CCC(=O)Br 68.2, C-Br in Brc1cccs1 (2-bromothiophene) 83.7